## Heats of reaction, computed (isolated molecules, 298.15 K, machine-learned potential, ±3 kJ/mol)

| reaction | type | ΔH (kJ/mol) | ΔG (kJ/mol) | log10 K |
| --- | --- | --- | --- | --- |
| O=[N+]([O-])c1ccc(Br)[nH]1 + ClCl ⇌ O=[N+]([O-])c1cc(Cl)c(Br)[nH]1 + Cl | chlorination of the aromatic ring | -105.5 | -103.8 | 18.2 |
| O=[N+]([O-])c1ccc(Br)[nH]1 + Cl ⇌ O=[N+]([O-])c1ccc(Cl)[nH]1 + Br | exchange of bromine for chlorine | 4.6 | 4.7 | -0.8 |
| O=[N+]([O-])c1ccc(C(F)(F)F)[nH]1 + ClCl ⇌ O=[N+]([O-])c1cc(Cl)c(C(F)(F)F)[nH]1 + Cl | chlorination of the aromatic ring | -102.4 | -100.3 | 17.6 |
| O=[N+]([O-])c1ccc(C(F)(F)F)[nH]1 + O[N+](=O)[O-] ⇌ O=[N+]([O-])c1cc([N+](=O)[O-])c(C(F)(F)F)[nH]1 + O | nitration of the aromatic ring with nitric acid | -94.9 | -87.8 | 15.4 |
| O=[N+]([O-])c1ccc(C2CO2)[nH]1 + 3 [H][H] ⇌ Nc1ccc(C2CO2)[nH]1 + 2 O | reduction of the nitro group with hydrogen | -443.6 | -434.5 | 76.1 |
| O=[N+]([O-])c1ccc(C2CO2)[nH]1 + ClCl ⇌ O=[N+]([O-])c1ccc(C2(Cl)CO2)[nH]1 + Cl | chlorination of a saturated carbon | -121.3 | -117.6 | 20.6 |
| O=[N+]([O-])c1ccc(F)[nH]1 + O[N+](=O)[O-] ⇌ O=[N+]([O-])c1cc([N+](=O)[O-])c(F)[nH]1 + O | nitration of the aromatic ring with nitric acid | -96.2 | -91.2 | 16.0 |
| O=[N+]([O-])c1ccc(F)[nH]1 + 3 [H][H] ⇌ Nc1ccc(F)[nH]1 + 2 O | reduction of the nitro group with hydrogen | -445.0 | -435.3 | 76.3 |
| O=[N+]([O-])c1ccc(O)[nH]1 + ClCl ⇌ O=[N+]([O-])c1cc(Cl)c(O)[nH]1 + Cl | chlorination of the aromatic ring | -111.5 | -109.4 | 19.2 |
| O=[N+]([O-])c1ccc(O)[nH]1 + 3 [H][H] ⇌ Nc1ccc(O)[nH]1 + 2 O | reduction of the nitro group with hydrogen | -436.6 | -427.2 | 74.8 |
| O=[N+]([O-])c1ccc(S)[nH]1 + O[N+](=O)[O-] ⇌ O=[N+]([O-])c1cc([N+](=O)[O-])c(S)[nH]1 + O | nitration of the aromatic ring with nitric acid | -115.7 | -108.3 | 19.0 |
| O=[N+]([O-])c1ccc(S)[nH]1 + ClCl ⇌ O=[N+]([O-])c1cc(Cl)c(S)[nH]1 + Cl | chlorination of the aromatic ring | -105.8 | -106.6 | 18.7 |